## Conformers of CP(C)[C@H]1CC[C@@H]2CCC[C@H]21, calculated (isolated molecules, atoms numbered as in the SMILES, hydrogens last, machine-learned potential, ±0.1 kcal/mol)

conformer: shape | energy above the lowest (kcal/mol)
1: C1-P2-C4-C5 165° | 0.00
2: C1-P2-C4-C5 54° | 1.91
3: C1-P2-C4-C5 -74° | 3.65